Computed geometry (isolated molecules, Å, at the energy minimum):

23
C8H11F3S
C -1.02 0.89 -0.47
F -2.45 -1.54 -0.58
C 0.15 -0.02 -0.71
H -0.86 1.90 -0.09
C 1.48 0.44 -0.13
H 0.73 -1.82 -1.73
H 0.74 -0.36 -2.73
C -1.72 -1.40 0.53
H -1.85 0.79 -1.15
H 0.87 1.97 1.26
H 0.36 -0.89 2.18
C 1.17 0.93 1.29
C -0.01 0.05 1.75
H 2.03 0.86 1.94
H 2.14 -0.43 -0.08
C 0.21 -0.89 -1.94
S 2.40 1.62 -1.15
H 1.46 2.57 -1.14
F -2.58 -1.25 1.55
H -0.63 0.54 2.50
F -1.08 -2.56 0.73
C -0.76 -0.26 0.47
H -0.79 -1.13 -2.30
SMILES: C[C@@]12C[C@]1(C(F)(F)F)CC[C@@H]2S

23
C8H11F3S
C 2.13 0.08 -0.23
F 2.39 -1.21 0.03
C 0.06 -0.36 -1.65
C 0.04 1.61 -0.00
C -1.45 -0.29 -1.37
H -0.47 -2.48 0.35
H 0.85 0.81 2.43
H 0.66 2.28 0.57
F 2.84 0.40 -1.32
H -0.84 0.43 2.76
S -1.70 -2.10 0.73
C -0.33 0.32 0.69
H -2.49 0.08 0.52
H 0.39 -1.39 -1.70
H 0.33 0.13 -2.58
C 0.68 0.32 -0.44
F 2.65 0.79 0.78
C 0.02 0.16 2.15
C -1.57 -0.38 0.15
H 0.29 -0.87 2.39
H -0.64 2.09 -0.69
H -1.85 0.66 -1.72
H -2.00 -1.08 -1.87
SMILES: C[C@@]12C[C@]1(C(F)(F)F)CC[C@H]2S

19
C5H10BrNO2
C -1.02 -0.19 -1.51
O -0.97 -1.61 -1.58
C -1.47 0.19 -0.12
H -1.72 0.21 -2.25
H 0.64 1.67 2.08
H -2.48 -0.20 0.05
H -1.52 1.27 -0.05
H -0.04 0.24 -1.72
H -0.93 -0.09 1.95
C 1.24 1.30 1.26
C 1.74 -0.80 0.25
C -0.57 -0.39 0.97
H -0.70 -1.86 -2.46
H -0.59 -1.47 0.92
H 1.31 -1.78 -0.02
N 0.82 0.02 0.86
Br 1.07 2.69 -0.15
O 2.90 -0.50 0.05
H 2.30 1.30 1.48
SMILES: O=CN(CBr)CCCO

22
C7H11NO2S
H -0.23 -0.27 2.12
H 2.34 -2.42 -0.35
C -1.33 2.04 -1.95
O 1.09 1.99 -0.88
C -0.87 0.58 0.19
N -1.34 -1.39 0.68
H -2.21 1.41 -2.04
H 2.24 0.80 0.93
C 1.35 -2.09 -0.10
C -2.00 -0.44 -0.05
S 0.02 1.05 -1.30
H 3.26 -0.64 0.98
C 1.17 -1.03 0.69
H 0.51 -2.63 -0.51
O -3.04 -0.43 -0.63
H -1.15 1.48 0.73
C -0.20 -0.54 1.06
H 2.24 -0.23 2.37
H -1.01 2.42 -2.91
H -1.62 -2.31 0.97
H -1.51 2.87 -1.26
C 2.29 -0.23 1.28
SMILES: C=C(C)[C@@H]1NC(=O)[C@@H]1[S@@](C)=O

22
C7H11NO2S
S 1.88 0.28 -1.13
H 0.68 0.85 0.88
C -2.68 0.08 1.08
H -0.68 -0.63 -1.40
C -0.71 -0.46 -0.32
H 3.32 1.02 0.61
C -2.03 1.63 -0.77
H -1.12 2.22 -0.77
O 1.84 -0.94 -1.97
H -2.85 2.25 -0.40
H -3.50 0.72 1.35
H 3.36 -0.77 0.42
H 4.19 0.29 -0.77
H -0.95 -2.59 0.37
H -2.24 1.36 -1.81
H -2.52 -0.82 1.66
C 0.69 0.00 0.20
O 1.59 -1.99 1.49
C -1.87 0.39 0.07
N -0.50 -1.69 0.43
C 3.34 0.19 -0.10
C 0.76 -1.39 0.86
SMILES: C=C(C)[C@@H]1NC(=O)[C@H]1[S@@](C)=O

22
C7H11NO2S
C -1.22 1.36 0.64
N -0.82 0.60 1.70
H -0.39 1.77 -2.85
O 1.97 0.81 -1.74
H 2.16 -2.16 0.70
C -0.22 0.65 -0.29
C -0.02 2.52 -2.15
H 1.37 -1.83 -0.82
O -2.01 2.26 0.50
H -1.05 0.67 2.67
H -0.64 0.04 -1.09
H -1.75 -1.76 1.92
H -1.03 -3.35 1.31
C 0.09 -1.62 0.89
H 1.04 -3.35 0.03
C -0.95 -2.28 1.40
S 1.07 1.70 -0.98
C 0.22 -0.13 0.98
H 0.57 3.26 -2.68
H -0.83 2.99 -1.60
H 1.23 0.14 1.30
C 1.22 -2.28 0.16
SMILES: C=C(C)[C@@H]1NC(=O)[C@H]1[S@](C)=O